Computed conformers (isolated molecules, atoms numbered as in the SMILES, hydrogens last, ±0.1 kcal/mol):

O=P(O)(O)O[C@@H]1CCC[C@@H]1Cc1ccccc1:

conformer	shape	energy above the lowest (kcal/mol)
1	O1-P2-O3-H18 23°; O1-P2-O4-H19 50°; O1-P2-O5-C6 -161°; P2-O5-C6-C7 -100°; C9-C10-C11-C12 -167°	0.00
2	O1-P2-O3-H18 -12°; O1-P2-O4-H19 -26°; O1-P2-O5-C6 -62°; P2-O5-C6-C7 -101°; C9-C10-C11-C12 168°	1.27
3	O1-P2-O3-H18 -62°; O1-P2-O4-H19 -170°; O1-P2-O5-C6 -33°; P2-O5-C6-C7 -109°; C9-C10-C11-C12 -65°	2.14
4	O1-P2-O3-H18 -171°; O1-P2-O4-H19 14°; O1-P2-O5-C6 50°; P2-O5-C6-C7 -143°; C9-C10-C11-C12 164°	2.14
5	O1-P2-O3-H18 27°; O1-P2-O4-H19 17°; O1-P2-O5-C6 55°; P2-O5-C6-C7 -93°; C9-C10-C11-C12 63°	2.23

O=P(O)(O)O[C@@H]1CCC[C@H]1Cc1ccccc1:

conformer	shape	energy above the lowest (kcal/mol)
1	O1-P2-O3-H18 -57°; O1-P2-O4-H19 -21°; O1-P2-O5-C6 -24°; P2-O5-C6-C7 -107°; C9-C10-C11-C12 -180°	0.00
2	O1-P2-O3-H18 15°; O1-P2-O4-H19 15°; O1-P2-O5-C6 -76°; P2-O5-C6-C7 -173°; C9-C10-C11-C12 177°	0.74
3	O1-P2-O3-H18 -176°; O1-P2-O4-H19 -5°; O1-P2-O5-C6 61°; P2-O5-C6-C7 -90°; C9-C10-C11-C12 174°	1.12
4	O1-P2-O3-H18 -17°; O1-P2-O4-H19 -28°; O1-P2-O5-C6 -60°; P2-O5-C6-C7 -100°; C9-C10-C11-C12 52°	2.19
5	O1-P2-O3-H18 -174°; O1-P2-O4-H19 -22°; O1-P2-O5-C6 -55°; P2-O5-C6-C7 -106°; C9-C10-C11-C12 54°	2.86

O=S(=O)(O)O[C@@H]1CCC[C@@H]1Cc1ccccc1:

conformer	shape	energy above the lowest (kcal/mol)
1	O1-S2-O4-H18 179°; O1-S2-O5-C6 51°; S2-O5-C6-C7 -89°; C9-C10-C11-C12 -171°; C10-C11-C12-C13 -56°	0.00
2	O1-S2-O4-H18 -42°; O1-S2-O5-C6 -39°; S2-O5-C6-C7 -150°; C9-C10-C11-C12 177°; C10-C11-C12-C13 126°	3.10
3	O1-S2-O4-H18 179°; O1-S2-O5-C6 84°; S2-O5-C6-C7 -98°; C9-C10-C11-C12 -67°; C10-C11-C12-C13 77°	3.24
4	O1-S2-O4-H18 -50°; O1-S2-O5-C6 -24°; S2-O5-C6-C7 -91°; C9-C10-C11-C12 -167°; C10-C11-C12-C13 138°	3.31
5	O1-S2-O4-H18 -157°; O1-S2-O5-C6 -24°; S2-O5-C6-C7 -74°; C9-C10-C11-C12 62°; C10-C11-C12-C13 75°	4.00

O=S(=O)(O)O[C@@H]1CCC[C@H]1c1ccccc1:

conformer	shape	energy above the lowest (kcal/mol)
1	O1-S2-O4-H17 -171°; O1-S2-O5-C6 157°; S2-O5-C6-C7 -145°; C9-C10-C11-C12 67°	0.00
2	O1-S2-O4-H17 -175°; O1-S2-O5-C6 50°; S2-O5-C6-C7 -117°; C9-C10-C11-C12 33°	0.13
3	O1-S2-O4-H17 -160°; O1-S2-O5-C6 -30°; S2-O5-C6-C7 -75°; C9-C10-C11-C12 56°	2.24
4	O1-S2-O4-H17 163°; O1-S2-O5-C6 -76°; S2-O5-C6-C7 -164°; C9-C10-C11-C12 59°	2.72